# Computed molecules in contact (isolated molecules, best geometry found, against the relaxed molecules far apart, machine-learned potential, ±0.1 kcal/mol)

pair: energy gained on contact (kcal/mol) | closest contact
CC(=O)CCBr with C=C: 3.2 | H···H 2.49 Å
CP with OCCO: 4.4 | P···H 2.52 Å
C[C@@H](Cl)N=O with c1ccncc1: 4.6 | H···N 2.45 Å
CO[SiH2]C(C)=O with CN: 5.4 | H···H 2.61 Å
C=CC#[N+][O-] with CO: 5.5 | O···H 2.25 Å
CCC[C@@H]([SiH3])Br with c1cnc[nH]1: 5.7 | H···N 2.49 Å
CSCN=C=O with OC=O: 5.8 | O···H 1.91 Å
O=C=CBr with NC=O: 6.1 | O···H 2.50 Å
NN with O=CC=O: 7.4 | H···O 2.21 Å
OCCC(O)O with N: 8.7 | H···N 1.88 Å
O=C=CCO with OC=O: 10.7 | O···H 1.73 Å
[F-] with O: 27.6 | F···H 1.40 Å